# Electron affinities of radicals (calculated, isolated molecules, 298.15 K, machine-learned potential, ±0.4 kcal/mol)

{"radical": "[NH]CC1(Br)CCC1", "anion": "[NH-]CC1(Br)CCC1", "electron_affinity_kcal_per_mol": 30.5}